Calculated geometry of C=C(C)CSC(=O)CC1CCC1, C10H16OS (isolated molecules, Å, at the energy minimum)

Rotational constants (GHz): 1.499, 0.419, 0.378

28
C=C(C)CSC(=O)CC1CCC1
C 3.002 1.094 0.161
C -3.407 -1.263 0.046
C -1.378 -1.426 0.735
H 3.473 -0.995 0.283
H 2.400 3.118 -0.231
H -1.775 -1.233 -1.395
C -2.625 -2.329 0.844
H 4.217 2.529 1.116
H -2.509 1.133 -1.456
H -2.173 1.288 0.278
H -3.875 -0.540 0.716
H 1.742 -0.634 0.228
H -0.410 -1.898 0.576
C 4.040 1.484 0.904
C -2.053 -0.729 -0.469
H 4.737 0.766 1.312
H -1.306 -0.745 1.584
H 2.697 -0.500 -1.235
C 2.055 2.104 -0.416
O 0.074 0.742 -2.019
S 0.390 1.985 0.293
H -4.138 -1.595 -0.688
H -2.502 -3.243 0.265
C -0.450 1.092 -0.989
H -2.983 -2.583 1.839
C 2.721 -0.343 -0.156
H 1.919 1.952 -1.488
C -1.883 0.771 -0.639